Bond lengths and angles of Nc1cc(N[C@H](OC(F)(F)F)C(F)(F)F)cnc1N (calculated, isolated molecules, atoms numbered as in the SMILES, hydrogens last):

| bond | length (Å) |
| --- | --- |
| N1-C2 | 1.399 |
| C2:C3 | 1.379 |
| C3:C4 | 1.397 |
| C4-N5 | 1.422 |
| N5-C6 | 1.411 |
| C6-O7 | 1.447 |
| O7-C8 | 1.344 |
| C8-F9 | 1.336 |
| C8-F10 | 1.336 |
| C8-F11 | 1.317 |
| C6-C12 | 1.527 |
| C12-F13 | 1.335 |
| C12-F14 | 1.328 |
| C12-F15 | 1.330 |
| C4:C16 | 1.381 |
| C16:N17 | 1.342 |
| N17:C18 | 1.319 |
| C18-N19 | 1.393 |
| C18:C2 | 1.413 |

| angle | value (degrees) |
| --- | --- |
| N1-C2-C3 | 123.8 |
| N1-C2-C18 | 118.3 |
| C3-C2-C18 | 117.8 |
| C2-C3-C4 | 119.1 |
| C3-C4-N5 | 120.1 |
| C3-C4-C16 | 118.5 |
| N5-C4-C16 | 121.4 |
| C4-N5-C6 | 117.0 |
| N5-C6-O7 | 112.8 |
| N5-C6-C12 | 109.4 |
| O7-C6-C12 | 106.0 |
| C6-O7-C8 | 116.0 |
| O7-C8-F9 | 112.3 |
| O7-C8-F10 | 112.4 |